Isomers, calculated (gas phase, 298.15 K, ±0.5 kcal/mol)

C11H10O2:

| isomer | ΔH relative to the lowest isomer listed (kcal/mol) |
| --- | --- |
| C=Cc1cccc(C(=O)CC=O)c1 | 0.0 |
| Oc1cocc1Cc1ccccc1 | 0.4 |
| C=Cc1ccc2cc(OC)oc2c1 | 7.4 |
| C#CCc1ccc(C(=O)OC)cc1 | 14.2 |
| O=C(O)CC1=C[C@@H]1c1ccccc1 | 21.1 |

C5H10BrN4P:

| isomer | ΔH relative to the lowest isomer listed (kcal/mol) |
| --- | --- |
| C[P@@](CBr)c1ncnn1CN | 0.0 |
| C[P@@](C(N)N)n1ccc(Br)n1 | 4.4 |

C4H6N2:

| isomer | ΔH relative to the lowest isomer listed (kcal/mol) |
| --- | --- |
| Cc1ncc[nH]1 | 0.0 |
| Cc1cnc[nH]1 | 1.7 |
| Nc1ccc[nH]1 | 8.2 |
| Cc1ccn[nH]1 | 12.3 |
| C/N=C(/C)C#N | 20.8 |
| Nn1cccc1 | 32.3 |
| C=CCN=C=N | 35.2 |
| C#CCC(=N)N | 41.0 |